Computed reaction enthalpies from bond strengths (gas phase, 298.15 K, bond dissociation enthalpies in kJ/mol, machine-learned potential, ±1.9 kJ/mol)

CCn1cnnc1 + Cl (hydrogen chloride) → CC(Cl)n1cnnc1 + [H][H] (hydrogen); broken C-H in CCn1cnnc1 392.5, Cl-H in Cl (hydrogen chloride) 431.1; formed C-Cl in CC(Cl)n1cnnc1 321.9, H-H in [H][H] (hydrogen) 435.4; ΔH 823.6 - 757.3 = 66.3 kJ/mol

NCCCC(N)=O + O (water) → NCCC(O)C(N)=O + [H][H] (hydrogen); broken C-H in NCCCC(N)=O 399.8, O-H in O (water) 496.4; formed C-O in NCCC(O)C(N)=O 399.0, H-H in [H][H] (hydrogen) 435.4; ΔH 896.2 - 834.4 = 61.8 kJ/mol